# Calculated reaction thermochemistry (isolated molecules, 298.15 K, ±3 kJ/mol)

reaction,type,ΔH (kJ/mol)
OCC(=NO)c1cccs1 + C (methane) → Cc1cccs1 (2-methylthiophene) + OCC=NO,exchange of groups with methane,35.7
OCC(O)=NO + C (methane) → CCO (ethanol) + OC=NO,exchange of groups with methane,30.6
ON=C(CB(O)O)C1CCC1 + C (methane) → CCB(O)O + ON=CC1CCC1,exchange of groups with methane,56.7
ON=C(CC1CCC1)c1ccc(F)cc1 + C (methane) → Cc1ccc(F)cc1 + ON=CCC1CCC1,exchange of groups with methane,31.0